**Calculated isomers (gas phase, 298.15 K)**

**C14H22BrN3O6 (±0.3 kcal/mol)**

isomer: ΔH relative to the lowest isomer listed (kcal/mol)
CC(=O)[C@@]12C[C@H]([N+](=O)[O-])C[C@@](Br)([N+](=O)[O-])[C@@]1(C)CCCN2CCO: 0.0
CC(=O)[C@@]12C[C@@H]([N+](=O)[O-])C[C@](Br)([N+](=O)[O-])[C@]1(C)CCCN2CCO: 1.3
CC(=O)[C@@]12C[C@@H]([N+](=O)[O-])C[C@](Br)([N+](=O)[O-])[C@@]1(C)CCCN2CCO: 1.6
CC(=O)[C@@]12C[C@@H]([N+](=O)[O-])C[C@@](Br)([N+](=O)[O-])[C@@]1(C)CCCN2CCO: 4.3

**C10H18O2S (±0.6 kcal/mol)**

CC(C)(C)C1=CCC[C@@H]1S(C)(=O)=O: 0.0
CC(C)[C@@H]1C=CCC[C@H]1S(C)(=O)=O: 1.1
CC(C)(C)/C=C(\C1CC1)S(C)(=O)=O: 27.6
CC(C)(C)/C(=C/S(C)(=O)=O)C1CC1: 31.3

**C13H18N4O3S (±0.9 kcal/mol)**

CC(=O)Nc1c(O)c[nH]c1CC[C@@]12SCC[C@@H]1N2C(N)=O: 0.0
COC(=O)c1nncc(C)c1CN[C@@]1(C(N)=O)CCCS1: 16.6
O=C(NCOc1cnnc(S)n1)[C@@H]1CC[C@H]2OCCC[C@@H]21: 27.4
NC(=O)Cc1cnncc1NS(=O)(=O)[C@@H]1C[C@H]2CCC[C@H]21: 32.9
CS(=O)(=O)[C@@H](C#N)[C@]1(N)C[C@@H](CCO)Cc2cnncc21: 47.4
CNc1nc(OC)c(C#CN2CCCC2)c(S(C)(=O)=O)n1: 64.8
O[C@@H](c1nnncc1S)[C@@]1(/C=C\[C@H]2CCCO2)CCON1: 114.1

**C8H9ClS (±0.2 kcal/mol)**

C=C[C@@H](Cl)S/C=C\C#CC: 0.0
C=C[C@@H](Cl)S/C=C/C#CC: 1.2

**C12H12N6O3 (±0.9 kcal/mol)**

CC(=O)N[C@@H](O)c1ccc(C(=O)Nc2ncccn2)nn1: 0.0
O=[N+]([O-])[C@@H]1C[C@@H](/N=N/c2ccc(CO)cn2)c2cn[nH]c21: 116.7

**C6H9Cl (±0.17 kcal/mol)**

C=C(C)[C@@H]1C[C@H]1Cl: 0.0
C=C(C)[C@@H]1C[C@@H]1Cl: 0.8

**C13H19N3OS (±0.3 kcal/mol)**

c1ncc2c(n1)NC[C@@H]2SC[C@@H]1CCCCOC1: 0.0
c1ncc2c(n1)NC[C@@H]2SC[C@H]1CCCCOC1: 0.8

**C11H15N3O2 (±0.3 kcal/mol)**

O=C(O)[C@H]1CC[C@H](/C=C/n2cncn2)CC1: 0.0
O=C(O)[C@H]1CC[C@H](/C=C\n2cncn2)CC1: 1.3
O=C(O)[C@H]1CC[C@@H](/C=C\n2cncn2)CC1: 1.6
O=C(O)[C@H]1CC[C@@H](/C=C/n2cncn2)CC1: 2.5